Calculated positions (Å), relaxed molecules. Atoms in the order of the SMILES, hydrogens last

Cl1: at (2.49, 1.14, 2.46)
C2: at (2.50, 0.99, 0.68)
C3: at (1.81, -0.28, 0.27)
S4: at (1.78, -0.47, -1.54)
S5: at (0.68, 1.11, -2.19)
C6: at (-1.04, 0.48, -2.11)
C7: at (-1.45, 0.06, -0.74)
C8: at (-1.59, -1.22, -0.28)
C9: at (-1.88, -1.27, 1.11)
C10: at (-1.93, -0.03, 1.68)
S11: at (-1.65, 1.20, 0.53)
H12: at (3.54, 1.01, 0.37)
H13: at (1.98, 1.86, 0.29)
H14: at (2.37, -1.15, 0.62)
H15: at (0.80, -0.33, 0.67)
H16: at (-1.13, -0.36, -2.79)
H17: at (-1.64, 1.31, -2.49)
H18: at (-1.48, -2.08, -0.92)
H19: at (-2.03, -2.19, 1.66)
H20: at (-2.14, 0.22, 2.71)

Bonds of each atom but hydrogen, with their lengths:
Cl1: C2 1.79
C2: Cl1 1.79, C3 1.50, H12 1.09, H13 1.09
C3: C2 1.50, S4 1.82, H14 1.09, H15 1.09
S4: C3 1.82, S5 2.03
S5: S4 2.03, C6 1.83
C6: S5 1.83, C7 1.49, H16 1.08, H17 1.09
C7: C6 1.49, C8 1.37, S11 1.72
C8: C7 1.37, C9 1.42, H18 1.08
C9: C8 1.42, C10 1.37, H19 1.08
C10: C9 1.37, S11 1.71, H20 1.08
S11: C7 1.72, C10 1.71

Aromatic bonds: C7:C8, C7:S11, C8:C9, C9:C10, C10:S11

SMILES: ClCCSSCc1cccs1


C1: at (0.06, -1.03, -2.87)
C2: at (-0.55, -1.13, -1.48)
C3: at (-1.62, -0.05, -1.27)
C4: at (-2.20, -0.11, 0.11)
N5: at (-1.97, 0.62, 1.12)
C6: at (-1.02, 1.72, 0.98)
C7: at (0.41, 1.25, 0.87)
C8: at (1.25, 1.72, -0.13)
C9: at (2.56, 1.25, -0.25)
C10: at (3.06, 0.31, 0.64)
N11: at (4.35, -0.22, 0.49)
C12: at (2.22, -0.16, 1.66)
C13: at (0.92, 0.31, 1.77)
O14: at (-3.06, -1.15, 0.21)
C15: at (-3.64, -1.35, 1.50)
H16: at (0.82, -1.80, -3.02)
H17: at (-0.69, -1.15, -3.64)
H18: at (0.54, -0.06, -3.01)
H19: at (0.23, -1.01, -0.73)
H20: at (-1.01, -2.11, -1.34)
H21: at (-2.43, -0.20, -1.99)
H22: at (-1.19, 0.93, -1.45)
H23: at (-1.25, 2.35, 0.12)
H24: at (-1.13, 2.35, 1.87)
H25: at (0.89, 2.45, -0.84)
H26: at (3.20, 1.62, -1.05)
H27: at (4.99, 0.40, 0.02)
H28: at (4.75, -0.57, 1.34)
H29: at (2.59, -0.90, 2.36)
H30: at (0.28, -0.07, 2.55)
H31: at (-4.29, -2.21, 1.39)
H32: at (-4.20, -0.47, 1.81)
H33: at (-2.86, -1.54, 2.24)

Bonds of each atom but hydrogen, with their lengths:
C1: C2 1.52, H16 1.09, H17 1.08, H18 1.09
C2: C1 1.52, C3 1.53, H19 1.09, H20 1.09
C3: C2 1.53, C4 1.50, H21 1.09, H22 1.09
C4: C3 1.50, N5 1.27, O14 1.35
N5: C4 1.27, C6 1.46
C6: N5 1.46, C7 1.51, H23 1.09, H24 1.10
C7: C6 1.51, C8 1.39, C13 1.40
C8: C7 1.39, C9 1.40, H25 1.08
C9: C8 1.40, C10 1.39, H26 1.09
C10: C9 1.39, N11 1.40, C12 1.40
N11: C10 1.40, H27 1.01, H28 1.00
C12: C10 1.40, C13 1.39, H29 1.08
C13: C7 1.40, C12 1.39, H30 1.08
O14: C4 1.35, C15 1.43
C15: O14 1.43, H31 1.08, H32 1.09, H33 1.09

Double bond: C4=N5
Aromatic bonds: C7:C8, C7:C13, C8:C9, C9:C10, C10:C12, C12:C13

SMILES: CCC/C(=N\Cc1ccc(N)cc1)OC